Bonds broken and formed (computed, isolated molecules, 298.15 K, bond dissociation enthalpies in kJ/mol, ±2 kJ/mol)

N#CC1C=CCC=C1 + C -> CC#N + C1=CCC=CC1; broken C-C in N#CC1C=CCC=C1 392.9, C-H in C 438.0; formed C-C in CC#N 511.7, C-H in C1=CCC=CC1 316.4; ΔH 830.9 - 828.1 = 2.8 kJ/mol

N#Cc1ccc(C2C=CC(CC(=O)O)C=C2)cc1 + N -> N#CN + O=C(O)CC1C=CC(c2ccccc2)C=C1; broken C-C in N#Cc1ccc(C2C=CC(CC(=O)O)C=C2)cc1 561.7, N-H in N 448.6; formed C-N in N#CN 489.3, C-H in O=C(O)CC1C=CC(c2ccccc2)C=C1 472.2; ΔH 1010.3 - 961.5 = 48.8 kJ/mol